# Electron affinities of radicals, calculated (isolated molecules, 298.15 K, machine-learned potential, ±0.02 eV)

radical	anion	electron affinity (eV)
COc1sc(C[N]N)nc1N	COc1sc(C[N-]N)nc1N	0.415
COc1sc(CN[NH])nc1N	COc1sc(CN[NH-])nc1N	0.627
COc1sc(CNN)nc1[NH]	COc1sc(CNN)nc1[NH-]	1.487